# Enthalpies of isomers (computed, gas phase, 298.15 K, ±1 kJ/mol)

## C10H15NO2S2

{"isomer": "CO[C@@H]1SCSCC[C@H]1Cc1cnco1", "relative_enthalpy_kj_per_mol": 0}
{"isomer": "CO[C@@H]1SCSCC[C@@H]1Cc1cnco1", "relative_enthalpy_kj_per_mol": 1}

## C8H15ClN2O2S

{"isomer": "COC(=O)[C@@H]1C[C@@H](NN)CSC[C@H]1Cl", "relative_enthalpy_kj_per_mol": 7}
{"isomer": "COC(=O)[C@@H]1C[C@H](NN)CSC[C@H]1Cl", "relative_enthalpy_kj_per_mol": 8}
{"isomer": "COC(=O)[C@@H]1C[C@@H](NN)CSC[C@@H]1Cl", "relative_enthalpy_kj_per_mol": 0}
{"isomer": "COC(=O)[C@@H]1C[C@H](NN)CSC[C@@H]1Cl", "relative_enthalpy_kj_per_mol": 14}

## C7H11NO4

{"isomer": "CC(=O)N[C@@H]1C[C@H](C(=O)O)CO1", "relative_enthalpy_kj_per_mol": 0}
{"isomer": "CC(=O)N[C@@H]1C[C@@H](C(=O)O)CO1", "relative_enthalpy_kj_per_mol": 6}